## Conformers of CP(C)[C@@H](O)C(=O)CS(C)(=O)=O (computed, isolated molecules, atoms numbered as in the SMILES, hydrogens last, ±0.4 kJ/mol)

conformer  shape                                                                                                                        ΔE (kJ/mol)
1          C1-P2-C4-O5 -50°; P2-C4-O5-H20 117°; P2-C4-C6-O7 -117°; C4-C6-C8-S9 93°; C6-C8-S9-C10 68°; hydrogen bond O5-H···O7 2.02 Å    0.00
2          C1-P2-C4-O5 49°; P2-C4-O5-H20 118°; P2-C4-C6-O7 -120°; C4-C6-C8-S9 -125°; C6-C8-S9-C10 -70°; hydrogen bond O5-H···O7 2.00 Å  2.18
3          C1-P2-C4-O5 50°; P2-C4-O5-H20 -179°; P2-C4-C6-O7 75°; C4-C6-C8-S9 -92°; C6-C8-S9-C10 -69°; hydrogen bond O5-H···O12 1.95 Å   4.52
4          C1-P2-C4-O5 50°; P2-C4-O5-H20 57°; P2-C4-C6-O7 60°; C4-C6-C8-S9 75°; C6-C8-S9-C10 53°; hydrogen bond O5-H···O12 1.88 Å       6.98
5          C1-P2-C4-O5 -57°; P2-C4-O5-H20 73°; P2-C4-C6-O7 26°; C4-C6-C8-S9 94°; C6-C8-S9-C10 68°; hydrogen bond O5-H···O11 1.95 Å      9.24